**Computed conformers (gas phase, atoms numbered as in the SMILES, hydrogens last, ±0.4 kJ/mol)**

**CS(=O)(=O)[C@H]1CC[C@@H]1C1CC1**

| conformer | shape | ΔE (kJ/mol) |
| --- | --- | --- |
| 1 | C1-S2-C5-C6 180°; C7-C8-C9-C10 86° | 0.00 |
| 2 | C1-S2-C5-C6 68°; C7-C8-C9-C10 166° | 0.19 |
| 3 | C1-S2-C5-C6 64°; C7-C8-C9-C10 -142° | 2.71 |
| 4 | C1-S2-C5-C6 -174°; C7-C8-C9-C10 32° | 3.44 |
| 5 | C1-S2-C5-C6 75°; C7-C8-C9-C10 170° | 4.61 |

**Cc1cc([C@H](S)Oc2nncs2)c(C(C)(C)C)c(NO)c1CF**

| conformer | shape | ΔE (kJ/mol) |
| --- | --- | --- |
| 1 | C3-C4-C5-S6 74°; C4-C5-S6-H29 169°; C4-C5-O7-C8 -165°; C5-O7-C8-N9 1°; C4-C13-C14-C15 -126° | 0.00 |
| 2 | C3-C4-C5-S6 56°; C4-C5-S6-H29 167°; C4-C5-O7-C8 -163°; C5-O7-C8-N9 2°; C4-C13-C14-C15 -163° | 1.17 |
| 3 | C3-C4-C5-S6 80°; C4-C5-S6-H29 168°; C4-C5-O7-C8 -165°; C5-O7-C8-N9 2°; C4-C13-C14-C15 -117° | 3.08 |
| 4 | C3-C4-C5-S6 74°; C4-C5-S6-H29 173°; C4-C5-O7-C8 -76°; C5-O7-C8-N9 -6°; C4-C13-C14-C15 7° | 5.52 |
| 5 | C3-C4-C5-S6 73°; C4-C5-S6-H29 12°; C4-C5-O7-C8 -76°; C5-O7-C8-N9 -9°; C4-C13-C14-C15 159° | 20.91 |

**CC(=O)[C@H]1Cc2c1nn(C)c2CNCc1cccc([C@H](S)CO)c1**

| conformer | shape | ΔE (kJ/mol) |
| --- | --- | --- |
| 1 | C1-C2-C4-C5 -153°; N9-C11-C12-N13 -67°; C11-C12-N13-C14 -69°; C12-N13-C14-C15 64°; N13-C14-C15-C16 -127° | 0.00 |
| 2 | C1-C2-C4-C5 -163°; N9-C11-C12-N13 116°; C11-C12-N13-C14 -44°; C12-N13-C14-C15 -61°; N13-C14-C15-C16 140° | 9.40 |
| 3 | C1-C2-C4-C5 -74°; N9-C11-C12-N13 64°; C11-C12-N13-C14 67°; C12-N13-C14-C15 -123°; N13-C14-C15-C16 -99°; hydrogen bond O23-H···N8 2.04 Å | 9.57 |
| 4 | C1-C2-C4-C5 -165°; N9-C11-C12-N13 -71°; C11-C12-N13-C14 -175°; C12-N13-C14-C15 -72°; N13-C14-C15-C16 130° | 9.71 |
| 5 | C1-C2-C4-C5 -109°; N9-C11-C12-N13 -71°; C11-C12-N13-C14 176°; C12-N13-C14-C15 -74°; N13-C14-C15-C16 -59° | 22.12 |

**CC(=O)[C@H]1Cc2c1nn(C)c2CNCc1cccc([C@@H](S)CO)c1**

| conformer | shape | ΔE (kJ/mol) |
| --- | --- | --- |
| 1 | C1-C2-C4-C5 -159°; N9-C11-C12-N13 -108°; C11-C12-N13-C14 72°; C12-N13-C14-C15 -81°; N13-C14-C15-C16 -47°; hydrogen bond O23-H···N8 1.96 Å | 0.00 |
| 2 | C1-C2-C4-C5 -151°; N9-C11-C12-N13 -62°; C11-C12-N13-C14 -80°; C12-N13-C14-C15 73°; N13-C14-C15-C16 -127° | 10.30 |
| 3 | C1-C2-C4-C5 -160°; N9-C11-C12-N13 -63°; C11-C12-N13-C14 -61°; C12-N13-C14-C15 89°; N13-C14-C15-C16 -132° | 10.91 |
| 4 | C1-C2-C4-C5 -158°; N9-C11-C12-N13 -141°; C11-C12-N13-C14 85°; C12-N13-C14-C15 -72°; N13-C14-C15-C16 -70° | 18.83 |
| 5 | C1-C2-C4-C5 -171°; N9-C11-C12-N13 -64°; C11-C12-N13-C14 -39°; C12-N13-C14-C15 -63°; N13-C14-C15-C16 141° | 23.19 |

**COC(=O)[C@]12CCCC[C@H]1CCC2**

| conformer | shape | ΔE (kJ/mol) |
| --- | --- | --- |
| 1 | C1-O2-C3-O4 0°; O2-C3-C5-C6 -50°; C3 on C5 axial; C13 on C5 equatorial; C11 on C10 axial | 0.00 |
| 2 | C1-O2-C3-O4 0°; O2-C3-C5-C6 66°; C3 on C5 equatorial; C13 on C5 axial; C11 on C10 equatorial | 1.61 |
| 3 | C1-O2-C3-O4 -1°; O2-C3-C5-C6 -69°; C3 on C5 equatorial; C13 on C5 axial; C11 on C10 equatorial | 3.46 |

**COC(=O)[C@]12CCCC[C@@H]1CCC2**

| conformer | shape | ΔE (kJ/mol) |
| --- | --- | --- |
| 1 | C1-O2-C3-O4 0°; O2-C3-C5-C6 -50°; C3 on C5 axial; C13 on C5 equatorial; C11 on C10 equatorial | 0.00 |
| 2 | C1-O2-C3-O4 -1°; O2-C3-C5-C6 149°; C3 on C5 axial; C13 on C5 equatorial; C11 on C10 equatorial | 4.88 |
| 3 | C1-O2-C3-O4 0°; O2-C3-C5-C6 -46° | 22.58 |
| 4 | C1-O2-C3-O4 1°; O2-C3-C5-C6 -155° | 25.51 |